Conformers, computed (isolated molecules, atoms numbered as in the SMILES, hydrogens last, machine-learned potential, ±0.004 eV)

C#CCC(=O)/C=C\CCN

conformer  shape                                                                                         relative energy (eV)
1          C2-C3-C4-O5 124°; C3-C4-C6-C7 -163°; C6-C7-C8-C9 -100°; C7-C8-C9-N10 63°; C8-C9-N10-H20 -64°  0.000
2          C2-C3-C4-O5 -126°; C3-C4-C6-C7 161°; C6-C7-C8-C9 100°; C7-C8-C9-N10 -63°; C8-C9-N10-H20 64°   0.000
3          C2-C3-C4-O5 128°; C3-C4-C6-C7 -180°; C6-C7-C8-C9 179°; C7-C8-C9-N10 61°; C8-C9-N10-H20 -178°  0.022
4          C2-C3-C4-O5 132°; C3-C4-C6-C7 169°; C6-C7-C8-C9 87°; C7-C8-C9-N10 -179°; C8-C9-N10-H20 60°    0.023
5          C2-C3-C4-O5 132°; C3-C4-C6-C7 169°; C6-C7-C8-C9 88°; C7-C8-C9-N10 -179°; C8-C9-N10-H20 68°    0.024

CC(C)[C@@]1([C@@H](O)c2cncs2)CCCCN1C(=O)Nc1cc[nH]n1

conformer  shape                                                                                                                            relative energy (eV)
1          C1-C2-C4-C5 168°; C2-C4-C5-O6 -173°; C4-C5-O6-H33 57°; C4-C5-C7-C8 74°; C15-N16-C17-O18 150°; hydrogen bond O6-H···N24 1.97 Å    0.000
2          C1-C2-C4-C5 -71°; C2-C4-C5-O6 -72°; C4-C5-O6-H33 -24°; C4-C5-C7-C8 74°; C15-N16-C17-O18 100°                                     0.034
3          C1-C2-C4-C5 164°; C2-C4-C5-O6 -59°; C4-C5-O6-H33 -166°; C4-C5-C7-C8 -108°; C15-N16-C17-O18 10°; hydrogen bond N19-H···O6 1.80 Å  0.038
4          C1-C2-C4-C5 154°; C2-C4-C5-O6 70°; C4-C5-O6-H33 -173°; C4-C5-C7-C8 -106°; C15-N16-C17-O18 -6°                                    0.045
5          C1-C2-C4-C5 61°; C2-C4-C5-O6 58°; C4-C5-O6-H33 61°; C4-C5-C7-C8 59°; C15-N16-C17-O18 -161°                                       0.062